**Calculated bond strengths (gas phase, 298.15 K, some bonds left out, from a machine-learned potential, ±0.4 kcal/mol)**

CBr:

| bond | radicals formed | bond dissociation enthalpy (kcal/mol) |
| --- | --- | --- |
| C-H | [CH2]Br + [H] | 100.6 |
| C-Br | [CH3] + [Br] | 70.2 |

Clc1ncco1:

| bond | radicals formed | bond dissociation enthalpy (kcal/mol) |
| --- | --- | --- |
| C-H | Clc1nc[c]o1 + [H] | 121.8 |
| C-H | Clc1n[c]co1 + [H] | 119.5 |
| C-Cl | [Cl] + [c]1ncco1 | 99.5 |

CC(C)C#CCN:

| bond | radicals formed | bond dissociation enthalpy (kcal/mol) |
| --- | --- | --- |
| C-C | C[CH]C + [C]#CCN | 122.2 |
| C-C | [C]#CC(C)C + [CH2]N | 116.1 |
| C-H | [CH2]C(C)C#CCN + [H] | 102.7 |
| N-H | CC(C)C#CC[NH] + [H] | 101.0 |
| C-H | C[C](C)C#CCN + [H] | 86.2 |
| C-H | CC(C)C#C[CH]N + [H] | 82.0 |
| C-C | [CH3] + C[CH]C#CCN | 77.5 |
| C-N | [CH2]C#CC(C)C + [NH2] | 73.4 |

C=CCC[N+](C)(C)[O-]:

| bond | radicals formed | bond dissociation enthalpy (kcal/mol) |
| --- | --- | --- |
| C-H | [CH]=CCC[N+](C)(C)[O-] + [H] | 111.2 |
| C-H | C=[C]CC[N+](C)(C)[O-] + [H] | 108.2 |
| C-H | [CH2][N+](C)([O-])CCC=C + [H] | 102.2 |
| C-H | C=CC[CH][N+](C)(C)[O-] + [H] | 100.4 |
| C-C | [CH]=C + [CH2]C[N+](C)(C)[O-] | 100.3 |
| C-H | C=C[CH]C[N+](C)(C)[O-] + [H] | 85.4 |
| C-C | [CH2]C=C + [CH2][N+](C)(C)[O-] | 76.0 |

BCC#C:

| bond | radicals formed | bond dissociation enthalpy (kcal/mol) |
| --- | --- | --- |
| C-H | BCC#[C] + [H] | 133.3 |
| C-C | B[CH2] + [C]#C | 116.8 |
| C-B | [BH2] + C#C[CH2] | 92.8 |
| C-H | B[CH]C#C + [H] | 81.6 |

CC(=O)C=CCC=O:

| bond | radicals formed | bond dissociation enthalpy (kcal/mol) |
| --- | --- | --- |
| C-H | CC(=O)[C]=CCC=O + [H] | 110.6 |
| C-H | CC(=O)C=[C]CC=O + [H] | 108.4 |
| C-H | [CH2]C(=O)C=CCC=O + [H] | 96.8 |
| C-C | C[C]=O + [CH]=CCC=O | 96.4 |
| C-C | [CH]=CC(C)=O + [CH2]C=O | 93.6 |
| C-H | CC(=O)C=CC[C]=O + [H] | 89.5 |
| C-C | [CH3] + O=[C]C=CCC=O | 84.8 |
| C-H | CC(=O)C=C[CH]C=O + [H] | 80.2 |
| C-C | [CH2]C=CC(C)=O + [CH]=O | 65.7 |

NC(=O)C1CCC1:

| bond | radicals formed | bond dissociation enthalpy (kcal/mol) |
| --- | --- | --- |
| N-H | [NH]C(=O)C1CCC1 + [H] | 112.0 |
| C-H | NC(=O)C1[CH]CC1 + [H] | 100.5 |
| C-H | NC(=O)C1C[CH]C1 + [H] | 100.5 |
| C-N | [NH2] + O=[C]C1CCC1 | 98.4 |
| C-H | NC(=O)[C]1CCC1 + [H] | 93.5 |
| C-C | N[C]=O + [CH]1CCC1 | 88.2 |

CC(=[N+]=[N-])[Si](C)(C)C:

| bond | radicals formed | bond dissociation enthalpy (kcal/mol) |
| --- | --- | --- |
| C-H | [CH2][Si](C)(C)C(C)=[N+]=[N-] + [H] | 100.1 |
| C-Si | CC(=[N+]=[N-])[Si](C)C + [CH3] | 89.2 |
| C-H | [CH2]C(=[N+]=[N-])[Si](C)(C)C + [H] | 84.2 |
| C-C | [CH3] + C[Si](C)(C)[C]=[N+]=[N-] | 81.7 |